**Tautomeric equilibria, computed (gas phase, 298.15 K, machine-learned potential, ±0.5 kcal/mol)**

tautomer A: tautomer B; ΔH (A to B) (kcal/mol); ΔG (A to B) (kcal/mol); B at equilibrium (%)
- O=[N+]([O-])C1CCN(S)CC1: [O-][N+](O)=C1CCN(S)CC1; 13.1; 13.2; <1
- COc1cccc(O)n1: COc1cccc(=O)[nH]1; 4.4; 4.3; <1
- O=C(NCC(F)(F)F)OCC1CC1: OC(=NCC(F)(F)F)OCC1CC1; 17.9; 17.9; <1
- CCC(=O)C(=O)CCCO: CC=C(O)C(=O)CCCO; 2.5; 2.3; 2
- CCC(=O)C(=O)CCCO: CCC(=O)C(O)=CCCO; 2.5; 3.0; <1
- CCC(=O)C(=O)CCCO: CC=C(O)C(O)C=CCO; 24.2; 23.9; <1
- CCC(=O)C(=O)CCCO: CC=C(O)C(O)=CCCO; 14.0; 14.7; <1
- CC(=O)NCC(=O)c1cccc(C(=O)O)c1: CC(O)=NCC(=O)c1cccc(C(=O)O)c1; 13.6; 15.3; <1
- CC(=O)NCC(=O)c1cccc(C(=O)O)c1: CC(=O)NC=C(O)c1cccc(C(=O)O)c1; 7.0; 8.2; <1
- CC(=O)NCC(=O)c1cccc(C(=O)O)c1: CC(O)=NC=C(O)c1cccc(C(=O)O)c1; 17.7; 18.8; <1
- CC(=O)NCC(=O)c1cccc(C(=O)O)c1: C=C(O)NC=C(O)c1cccc(C(=O)O)c1; 32.9; 34.5; <1
- NNc1nccnn1: N=NC1=NC=CNN1; 31.9; 31.7; <1
- NNc1nccnn1: N=NC1=NNC=CN1; 21.5; 22.2; <1
- NNc1nccnn1: NN=c1nccn[nH]1; 8.4; 8.4; <1
- NNc1nccnn1: NN=c1nncc[nH]1; 17.9; 17.9; <1